Conformers (calculated, gas phase, atoms numbered as in the SMILES, hydrogens last, from a machine-learned potential, ±0.4 kJ/mol)

C=C[C@H](CN)C[C@@H](C=C)C(C)(C)C:

conformer,shape,ΔE (kJ/mol)
1,C1-C2-C3-C4 -111°; C2-C3-C4-N5 62°; C3-C4-N5-H20 64°; C2-C3-C6-C7 -175°; C3-C6-C7-C8 54°,0.0
2,C1-C2-C3-C4 16°; C2-C3-C4-N5 64°; C3-C4-N5-H20 -49°; C2-C3-C6-C7 -170°; C3-C6-C7-C8 56°,4.9
3,C1-C2-C3-C4 -112°; C2-C3-C4-N5 63°; C3-C4-N5-H20 -54°; C2-C3-C6-C7 -65°; C3-C6-C7-C8 130°,5.0
4,C1-C2-C3-C4 129°; C2-C3-C4-N5 -70°; C3-C4-N5-H20 171°; C2-C3-C6-C7 -178°; C3-C6-C7-C8 60°,7.9
5,C1-C2-C3-C4 119°; C2-C3-C4-N5 166°; C3-C4-N5-H20 170°; C2-C3-C6-C7 -72°; C3-C6-C7-C8 136°,8.1

COCSCS(C)(=O)=O:

conformer,shape,ΔE (kJ/mol)
1,C1-O2-C3-S4 -164°; O2-C3-S4-C5 59°; C3-S4-C5-S6 77°; S4-C5-S6-C7 59°,0.0
2,C1-O2-C3-S4 71°; O2-C3-S4-C5 62°; C3-S4-C5-S6 86°; S4-C5-S6-C7 -176°,0.9
3,C1-O2-C3-S4 71°; O2-C3-S4-C5 57°; C3-S4-C5-S6 -112°; S4-C5-S6-C7 -59°,2.5
4,C1-O2-C3-S4 -166°; O2-C3-S4-C5 92°; C3-S4-C5-S6 -55°; S4-C5-S6-C7 -45°,4.3
5,C1-O2-C3-S4 -76°; O2-C3-S4-C5 142°; C3-S4-C5-S6 -79°; S4-C5-S6-C7 -60°,4.6

S=C(Nc1ccco1)NC1CCC1:

conformer,shape,ΔE (kJ/mol)
1,S1-C2-N3-C4 -179°; C2-N3-C4-C5 46°; S1-C2-N9-C10 -4°; C2-N9-C10-C11 172°,0.0
2,S1-C2-N3-C4 179°; C2-N3-C4-C5 -177°; S1-C2-N9-C10 3°; C2-N9-C10-C11 -174°,2.9
3,S1-C2-N3-C4 -179°; C2-N3-C4-C5 178°; S1-C2-N9-C10 1°; C2-N9-C10-C11 -79°,8.7
4,S1-C2-N3-C4 1°; C2-N3-C4-C5 -1°; S1-C2-N9-C10 178°; C2-N9-C10-C11 -176°,10.8
5,S1-C2-N3-C4 2°; C2-N3-C4-C5 -2°; S1-C2-N9-C10 -3°; C2-N9-C10-C11 -79°,12.9

COC(=O)[C@H](O)CC(F)F:

conformer,shape,ΔE (kJ/mol)
1,C1-O2-C3-O4 3°; O2-C3-C5-O6 178°; C3-C5-O6-H15 8°; C3-C5-C7-C8 64°; C5-C7-C8-F9 -64°; hydrogen bond O6-H···O4 2.04 Å,0.0
2,C1-O2-C3-O4 -1°; O2-C3-C5-O6 179°; C3-C5-O6-H15 4°; C3-C5-C7-C8 -180°; C5-C7-C8-F9 64°; hydrogen bond O6-H···O4 2.04 Å,0.2
3,C1-O2-C3-O4 -1°; O2-C3-C5-O6 179°; C3-C5-O6-H15 5°; C3-C5-C7-C8 -77°; C5-C7-C8-F9 -58°; hydrogen bond O6-H···O4 2.04 Å,8.1
4,C1-O2-C3-O4 0°; O2-C3-C5-O6 -32°; C3-C5-O6-H15 44°; C3-C5-C7-C8 -175°; C5-C7-C8-F9 -180°,9.7
5,C1-O2-C3-O4 0°; O2-C3-C5-O6 -40°; C3-C5-O6-H15 48°; C3-C5-C7-C8 -70°; C5-C7-C8-F9 -173°,12.9

CC(=O)Oc1ccc(S(C)(=O)=O)nn1:

conformer,shape,ΔE (kJ/mol)
1,C1-C2-O4-C5 -179°; C2-O4-C5-C6 -55°; C7-C8-S9-C10 -160°,0.0
2,C1-C2-O4-C5 -173°; C2-O4-C5-C6 -101°; C7-C8-S9-C10 138°,0.3
3,C1-C2-O4-C5 35°; C2-O4-C5-C6 -153°; C7-C8-S9-C10 -141°,11.4

CC(C)[C@H]1CCC[C@H](C=O)O1:

conformer,shape,ΔE (kJ/mol)
1,C1-C2-C4-C5 -63°; C7-C8-C9-O10 27°; C2 on C4 equatorial; C9 on C8 axial,0.0
2,C1-C2-C4-C5 173°; C7-C8-C9-O10 -127°; C2 on C4 equatorial; C9 on C8 axial,5.6
3,C1-C2-C4-C5 -59°; C7-C8-C9-O10 -126°; C2 on C4 equatorial; C9 on C8 axial,6.4
4,C1-C2-C4-C5 -180°; C7-C8-C9-O10 25°,15.5
5,C1-C2-C4-C5 57°; C7-C8-C9-O10 82°,18.9